## Enthalpies of isomers, computed (isolated molecules, 298.15 K, ±0.013 eV)

### C9H19N3O3

isomer: enthalpy above the lowest of these (eV)
COC(=O)[C@H]1CN[C@H](NN)C[C@H]1CCO: 0.168
COC(=O)[C@H]1CN[C@H](NN)C[C@@H]1CCO: 0.000
COC(=O)[C@H]1CN[C@@H](NN)C[C@H]1CCO: 0.069

### C2H3NO5

O=[N+]([O-])[C@H]1COOO1: 5.842
O=C(O)OC[N+](=O)[O-]: 0.000
O=[N+]([O-])[C@H]1OCOO1: 3.819
O=C(O)CO[N+](=O)[O-]: 1.286